**Computed electron affinities of radicals (isolated molecules, 298.15 K, ±0.02 eV)**

radical: anion, electron affinity (eV)
C1CNCC[N]1: C1CNCC[N-]1, 0.731
CC(=O)COC(=O)[CH]F: CC(=O)COC(=O)[CH-]F, 2.067
[CH2]C(=O)COC(=O)CF: [CH2-]C(=O)COC(=O)CF, 2.286
CC(=O)[CH]OC(=O)CF: CC(=O)[CH-]OC(=O)CF, 2.299